Calculated bond strengths (isolated molecules, 298.15 K, some bonds left out, from a machine-learned potential, ±0.4 kcal/mol)

CC(=O)NC(O)S:

bond: radicals formed; bond dissociation enthalpy (kcal/mol)
- C-S: CC(=O)N[CH]O + [SH] (sulfanyl radical); 67.6
- C-H: CC(=O)N[C](O)S + [H] (hydrogen atom); 88.6
- S-H: CC(=O)NC(O)[S] + [H] (hydrogen atom); 89.7
- C-C: [CH3] (methyl radical) + O=[C]NC(O)S; 90.6
- C-O: CC(=O)N[CH]S + [OH] (hydroxyl radical); 90.6
- C-N: CC([NH])=O + O[CH]S; 92.4
- C-N: C[C]=O (acetyl radical) + [NH]C(O)S; 94.3
- C-H: [CH2]C(=O)NC(O)S + [H] (hydrogen atom); 98.5
- O-H: CC(=O)NC([O])S + [H] (hydrogen atom); 104.1
- N-H: CC(=O)[N]C(O)S + [H] (hydrogen atom); 106.5

CC(C)C(O)S:

- C-S: CC(C)[CH]O + [SH] (sulfanyl radical); 73.0
- C-C: C[CH]C (isopropyl radical) + O[CH]S; 82.8
- S-H: CC(C)C(O)[S] + [H] (hydrogen atom); 87.5
- C-C: [CH3] (methyl radical) + C[CH]C(O)S; 88.7
- C-O: CC(C)[CH]S + [OH] (hydroxyl radical); 91.2
- C-H: CC(C)[C](O)S + [H] (hydrogen atom); 92.0
- C-H: C[C](C)C(O)S + [H] (hydrogen atom); 95.6
- C-H: [CH2]C(C)C(O)S + [H] (hydrogen atom); 101.2
- O-H: CC(C)C([O])S + [H] (hydrogen atom); 103.6

CCC(O)S:

- C-S: CC[CH]O + [SH] (sulfanyl radical); 73.3
- C-C: [CH2]C (ethyl radical) + O[CH]S; 84.1
- S-H: CCC(O)[S] + [H] (hydrogen atom); 88.1
- C-C: [CH3] (methyl radical) + [CH2]C(O)S; 89.6
- C-O: CC[CH]S + [OH] (hydroxyl radical); 91.5
- C-H: CC[C](O)S + [H] (hydrogen atom); 92.3
- C-H: C[CH]C(O)S + [H] (hydrogen atom); 99.4
- C-H: [CH2]CC(O)S + [H] (hydrogen atom); 101.5
- O-H: CCC([O])S + [H] (hydrogen atom); 104.3

CN(C)C(O)S:

- C-S: CN(C)[CH]O + [SH] (sulfanyl radical); 70.3
- C-N: C[N]C + O[CH]S; 77.5
- C-N: [CH3] (methyl radical) + C[N]C(O)S; 78.6
- S-H: CN(C)C(O)[S] + [H] (hydrogen atom); 88.6
- C-O: CN(C)[CH]S + [OH] (hydroxyl radical); 89.6
- C-H: CN(C)[C](O)S + [H] (hydrogen atom); 91.9
- C-H: [CH2]N(C)C(O)S + [H] (hydrogen atom); 93.6

COC(=O)C(O)S:

- C-S: COC(=O)[CH]O + [SH] (sulfanyl radical); 59.1
- C-O: COC(=O)[CH]S + [OH] (hydroxyl radical); 80.2
- C-H: COC(=O)[C](O)S + [H] (hydrogen atom); 82.4
- C-C: CO[C]=O + O[CH]S; 85.4
- S-H: COC(=O)C(O)[S] + [H] (hydrogen atom); 88.4
- C-H: [CH2]OC(=O)C(O)S + [H] (hydrogen atom); 100.1
- C-O: C[O] (methoxy radical) + O=[C]C(O)S; 101.6
- O-H: COC(=O)C([O])S + [H] (hydrogen atom); 106.9

COC(O)S:

- C-S: CO[CH]O + [SH] (sulfanyl radical); 72.4
- C-O: C[O] (methoxy radical) + O[CH]S; 85.6
- S-H: COC(O)[S] + [H] (hydrogen atom); 89.5
- C-H: CO[C](O)S + [H] (hydrogen atom); 93.8
- C-O: CO[CH]S + [OH] (hydroxyl radical); 95.6
- C-H: [CH2]OC(O)S + [H] (hydrogen atom); 97.9